**Effects of one substituent (calculated, gas phase, 298.15 K, from a machine-learned potential, ±2 kJ/mol)**

Bond dissociation enthalpy:

substituent	molecule	product	bond dissociation enthalpy (kJ/mol)
propargyl	C#CCCC(=N)OCN	C#CCCC(=N)[O] + [CH2]N	317
methoxymethyl	COCCC(=N)OCN	COCCC(=N)[O] + [CH2]N	327
H	CC(=N)OCN	CC(=N)[O] + [CH2]N	333
4-chlorophenyl	N=C(Cc1ccc(Cl)cc1)OCN	N=C([O])Cc1ccc(Cl)cc1 + [CH2]N	334
methylsulfonyl	CS(=O)(=O)CC(=N)OCN	CS(=O)(=O)CC(=N)[O] + [CH2]N	336
carboxy	N=C(CC(=O)O)OCN	N=C([O])CC(=O)O + [CH2]N	338
trifluoromethyl	N=C(CC(F)(F)F)OCN	N=C([O])CC(F)(F)F + [CH2]N	339
chloro	N=C(CCl)OCN	N=C([O])CCl + [CH2]N	344
methoxy	COCC(=N)OCN	COCC(=N)[O] + [CH2]N	345
dimethylamino	CN(C)CC(=N)OCN	CN(C)CC(=N)[O] + [CH2]N	346
phenoxy	N=C(COc1ccccc1)OCN	N=C([O])COc1ccccc1 + [CH2]N	350

substituent	molecule	product	bond dissociation enthalpy (kJ/mol)
hydroxymethyl	CC(=O)COC(=O)NCCO	CC(=O)COC(=O)[N]CCO + [H]	450
tert-butyl	CC(=O)COC(=O)NCC(C)(C)C	CC(=O)COC(=O)[N]CC(C)(C)C + [H]	450
phenyl	CC(=O)COC(=O)NCc1ccccc1	CC(=O)COC(=O)[N]Cc1ccccc1 + [H]	451
dimethylamino	CC(=O)COC(=O)NCN(C)C	CC(=O)COC(=O)[N]CN(C)C + [H]	451
cyano	CC(=O)COC(=O)NCC#N	CC(=O)COC(=O)[N]CC#N + [H]	454
carbamoyl	CC(=O)COC(=O)NCC(N)=O	CC(=O)COC(=O)[N]CC(N)=O + [H]	457
formyl	CC(=O)COC(=O)NCC=O	CC(=O)COC(=O)[N]CC=O + [H]	459
carboxy	CC(=O)COC(=O)NCC(=O)O	CC(=O)COC(=O)[N]CC(=O)O + [H]	460
fluoro	CC(=O)COC(=O)NCF	CC(=O)COC(=O)[N]CF + [H]	460
methoxycarbonyl	COC(=O)CNC(=O)OCC(C)=O	COC(=O)C[N]C(=O)OCC(C)=O + [H]	460
chloro	CC(=O)COC(=O)NCCl	CC(=O)COC(=O)[N]CCl + [H]	463
nitro	CC(=O)COC(=O)NC[N+](=O)[O-]	CC(=O)COC(=O)[N]C[N+](=O)[O-] + [H]	471

Proton affinity:

substituent	molecule	product	proton affinity (kJ/mol)
dihydroxyboryl	COP(C)(=O)OCB(O)O	COP(C)(=[OH+])OCB(O)O	852
chloro	COP(C)(=O)OCCl	COP(C)(=[OH+])OCCl	875
difluoromethyl	COP(C)(=O)OCC(F)F	COP(C)(=[OH+])OCC(F)F	890
methoxy	COCOP(C)(=O)OC	COCOP(C)(=[OH+])OC	900
ethyl	CCCOP(C)(=O)OC	CCCOP(C)(=[OH+])OC	901
methylsulfonyl	COP(C)(=O)OCS(C)(=O)=O	COP(C)(=[OH+])OCS(C)(=O)=O	902
fluoromethyl	COP(C)(=O)OCCF	COP(C)(=[OH+])OCCF	905
propynyl	CC#CCOP(C)(=O)OC	CC#CCOP(C)(=[OH+])OC	912
4-methylphenyl	COP(C)(=O)OCc1ccc(C)cc1	COP(C)(=[OH+])OCc1ccc(C)cc1	922
acetoxy	COP(C)(=O)OCOC(C)=O	COP(C)(=[OH+])OCOC(C)=O	923
4-aminophenyl	COP(C)(=O)OCc1ccc(N)cc1	COP(C)(=[OH+])OCc1ccc(N)cc1	933
methoxymethyl	COCCOP(C)(=O)OC	COCCOP(C)(=[OH+])OC	943